Reaction enthalpies from bond strengths, computed (gas phase, 298.15 K, bond dissociation enthalpies in kJ/mol, machine-learned potential, ±2 kJ/mol)

CC(=O)CC(O)c1cccs1 + F → CC(=O)CF + OCc1cccs1: ΔH 81.3 kJ/mol
  broken: C-C in CC(=O)CC(O)c1cccs1 294.6, F-H in F 570.3
  formed: C-F in CC(=O)CF 438.0, C-H in OCc1cccs1 345.6

CC(=O)NC(O)CC=O + [H][H] → CC=O + NC(O)CC=O: ΔH 40.6 kJ/mol
  broken: C-N in CC(=O)NC(O)CC=O 407.1, H-H in [H][H] 435.4
  formed: C-H in CC=O 372.9, N-H in NC(O)CC=O 429.0

CC(=O)NC(O)Cc1ccc(F)cc1 + C → CCc1ccc(F)cc1 + CC(=O)NCO: ΔH 35.8 kJ/mol
  broken: C-C in CC(=O)NC(O)Cc1ccc(F)cc1 311.8, C-H in C 438.0
  formed: C-C in CCc1ccc(F)cc1 324.7, C-H in CC(=O)NCO 389.3

CC(=O)NCC(O)CCl + Br → CC(=O)NCC(O)Br + CCl: ΔH 18.1 kJ/mol
  broken: C-C in CC(=O)NCC(O)CCl 356.4, Br-H in Br 364.7
  formed: C-Br in CC(=O)NCC(O)Br 288.2, C-H in CCl 414.8

CC(=O)NCC(O)[Si](C)(C)C + OO → CC(=O)NCO + C[Si](C)(C)C(O)O: ΔH -238.5 kJ/mol
  broken: C-C in CC(=O)NCC(O)[Si](C)(C)C 322.3, O-O in OO 209.5
  formed: C-O in CC(=O)NCO 389.3, C-O in C[Si](C)(C)C(O)O 381.0